Relaxed molecules, computed positions (Å). Atoms in no particular order

atom x y z
N1 0.920 0.480 0.228
H2 -1.726 -1.515 1.111
C3 0.398 -1.812 0.808
C4 1.009 1.517 -0.784
C5 -1.048 -2.307 0.797
H6 -0.315 3.341 0.819
H7 -1.685 2.039 -0.671
H8 -0.311 3.812 -1.542
C9 0.589 -0.685 -0.153
H10 0.977 1.121 -1.807
H11 1.063 -2.632 0.526
H12 0.405 -0.902 -1.215
H13 0.685 -1.470 1.800
Si14 -0.395 2.743 -0.525
H15 1.954 2.049 -0.659
H16 -1.174 -3.152 1.470
H17 -1.345 -2.627 -0.202

Bonds of each atom but hydrogen, with their lengths:
N1: C4 1.452, C9 1.270
C3: C5 1.528, C9 1.493, H11 1.093, H13 1.088
C4: N1 1.452, H10 1.097, Si14 1.882, H15 1.092
C5: H2 1.089, C3 1.528, H16 1.088, H17 1.090
C9: N1 1.270, C3 1.493, H12 1.099
Si14: C4 1.882, H6 1.473, H7 1.477, H8 1.478

Double bond: N1=C9

C9=N1 E: C3 and C4 on opposite sides

SMILES: CC/C=N/C[SiH3]

Atoms in the order of the SMILES: C5, C3, C9, N1, C4, Si14

---

atom x y z
F1 -2.518 -0.739 3.943
H2 -1.449 0.735 -1.113
H3 1.759 -0.847 1.217
N4 2.808 1.543 -3.099
F5 -3.786 -1.521 2.391
H6 -3.081 -0.147 0.545
C7 -1.111 0.199 -0.239
C8 0.697 -0.689 1.069
C9 0.253 0.007 -0.058
C10 -1.568 -0.985 1.805
H11 0.148 -1.726 2.865
H12 1.017 2.186 -3.905
F13 -2.219 -2.742 3.226
C14 -2.526 -1.497 2.834
H15 1.961 1.185 -0.511
H16 1.864 -0.326 -1.408
C17 -2.022 -0.294 0.692
H18 3.303 1.293 -2.262
C19 1.268 0.523 -1.049
H20 3.308 2.141 -3.731
N21 0.652 1.218 -2.160
C22 1.443 1.671 -3.050
C23 -0.202 -1.183 1.997

Bonds of each atom but hydrogen, with their lengths:
F1: C14 1.343
N4: H18 1.004, H20 1.004, C22 1.372
F5: C14 1.336
C7: H2 1.080, C9 1.389, C17 1.393
C8: H3 1.084, C9 1.397, C23 1.383
C9: C7 1.389, C8 1.397, C19 1.509
C10: C14 1.496, C17 1.386, C23 1.394
F13: C14 1.341
C14: F1 1.343, F5 1.336, C10 1.496, F13 1.341
C17: H6 1.079, C7 1.393, C10 1.386
C19: C9 1.509, H15 1.099, H16 1.098, N21 1.448
N21: C19 1.448, C22 1.274
C22: N4 1.372, H12 1.085, N21 1.274
C23: C8 1.383, C10 1.394, H11 1.082

Double bond: N21=C22
Aromatic bonds: C7:C9, C7:C17, C8:C9, C8:C23, C10:C17, C10:C23

C22=N21 Z: N4 and C19 on the same side

SMILES: N/C=N\Cc1ccc(C(F)(F)F)cc1

Atoms in the order of the SMILES: N4, C22, N21, C19, C9, C7, C17, C10, C14, F1, F5, F13, C23, C8

---

atom x y z
H1 1.651 1.875 -1.490
C2 -0.577 1.819 -1.589
H3 -3.328 1.125 0.637
C4 2.128 -1.267 0.266
H5 3.238 -2.574 3.717
C6 -3.856 1.156 -0.305
C7 -3.021 1.042 -1.555
C8 0.727 -0.031 -1.155
C9 -3.642 2.358 -1.178
H10 -4.829 0.688 -0.306
H11 -3.488 0.519 -2.379
C12 3.068 -2.289 0.343
C13 1.583 -0.706 1.413
S14 -0.878 -0.676 -1.107
H15 -2.984 3.129 -0.808
H16 4.195 -3.549 1.649
C17 2.928 -2.208 2.750
C18 1.991 -1.187 2.655
O19 1.809 -0.844 -1.010
H20 3.470 -2.700 -0.572
C21 0.741 1.302 -1.417
H22 -4.468 2.710 -1.776
C23 3.465 -2.755 1.587
H24 1.569 -0.754 3.551
H25 -0.793 2.852 -1.816
C26 -1.557 0.879 -1.448
H27 0.858 0.090 1.340

Bonds of each atom but hydrogen, with their lengths:
C2: C21 1.426, H25 1.079, C26 1.365
C4: C12 1.391, C13 1.388, O19 1.382
C6: H3 1.080, C7 1.508, C9 1.501, H10 1.080
C7: C6 1.508, C9 1.503, H11 1.082, C26 1.477
C8: S14 1.730, O19 1.361, C21 1.359
C9: C6 1.501, C7 1.503, H15 1.079, H22 1.079
C12: C4 1.391, H20 1.081, C23 1.386
C13: C4 1.388, C18 1.393, H27 1.079
S14: C8 1.730, C26 1.731
C17: H5 1.079, C18 1.389, C23 1.393
C18: C13 1.393, C17 1.389, H24 1.081
O19: C4 1.382, C8 1.361
C21: H1 1.078, C2 1.426, C8 1.359
C23: C12 1.386, H16 1.080, C17 1.393
C26: C2 1.365, C7 1.477, S14 1.731

Aromatic bonds: C2:C21, C2:C26, C4:C12, C4:C13, C8:S14, C8:C21, C12:C23, C13:C18, S14:C26, C17:C18, C17:C23

SMILES: c1ccc(Oc2ccc(C3CC3)s2)cc1

Atoms in the order of the SMILES: C17, C23, C12, C4, O19, C8, C21, C2, C26, C7, C9, C6, S14, C13, C18